# Acidities (computed, gas phase, 298.15 K, machine-learned potential, ±0.5 kcal/mol)

## CCC1CCC(CN)C1

ion formed	atom	deprotonation enthalpy (kcal/mol)
CCC1CCC(C[NH-])C1	N	393.5

## O=C1NC(=O)C(Oc2ccccc2)N1

ion formed	atom	deprotonation enthalpy (kcal/mol)
O=C1[N-]C(=O)C(Oc2ccccc2)N1	N	334.0
O=C1[N-]C(Oc2ccccc2)C(=O)N1	N	337.6
O=c1[nH]c(=O)[c-](Oc2ccccc2)[nH]1	C	355.3

## C#Cc1cccc(C=CCC#N)c1

ion formed	atom	deprotonation enthalpy (kcal/mol)
C#Cc1cccc(C=C[CH-]C#N)c1	C	341.8
[C-]#Cc1cccc(C=CCC#N)c1	C	366.7

## CCCC(=O)OCC(=O)O

ion formed	atom	deprotonation enthalpy (kcal/mol)
CCCC(=O)OCC(=O)[O-]	O	336.2
CC[CH-]C(=O)OCC(=O)O	C	348.3
CCCC(=O)O[CH-]C(=O)O	C	363.3

## C[Si](C)(C)OC=CB(O)O

ion formed	atom	deprotonation enthalpy (kcal/mol)
C[Si](C)(C)OC=CB([O-])O	O	358.9

## NC(=O)c1cnccc1[N+](=O)[O-]

ion formed	atom	deprotonation enthalpy (kcal/mol)
[NH-]C(=O)c1cnccc1[N+](=O)[O-]	N	342.0

## C=C(C)CCC#N

ion formed	atom	deprotonation enthalpy (kcal/mol)
C=C(C)C[CH-]C#N	C	371.0

## C#CC1CCC(C=C)CC1

ion formed	atom	deprotonation enthalpy (kcal/mol)
[C-]#CC1CCC(C=C)CC1	C	377.4

## C=CCC(CO)CC(=C)C

ion formed	atom	deprotonation enthalpy (kcal/mol)
C=CCC(C[O-])CC(=C)C	O	369.3

## CC(=O)NC1CCCC(NC(C)=O)C1

ion formed	atom	deprotonation enthalpy (kcal/mol)
CC(=O)[N-]C1CCCC(NC(C)=O)C1	N	350.9
[CH2-]C(=O)NC1CCCC(NC(C)=O)C1	C	369.4